Calculated conformers (gas phase, atoms numbered as in the SMILES, hydrogens last, machine-learned potential, ±0.1 kcal/mol)

C=C[C@@H](OC/C=C/C1CC1)C(F)(F)F

conformer: shape | energy above the lowest (kcal/mol)
1: C1-C2-C3-O4 122°; C2-C3-O4-C5 -74°; C3-O4-C5-C6 -67°; O4-C5-C6-C7 119°; C6-C7-C8-C9 145° | 0.00
2: C1-C2-C3-O4 123°; C2-C3-O4-C5 -76°; C3-O4-C5-C6 -78°; O4-C5-C6-C7 -13°; C6-C7-C8-C9 -145° | 0.81
3: C1-C2-C3-O4 120°; C2-C3-O4-C5 -77°; C3-O4-C5-C6 -69°; O4-C5-C6-C7 119°; C6-C7-C8-C9 89° | 1.27
4: C1-C2-C3-O4 130°; C2-C3-O4-C5 -143°; C3-O4-C5-C6 77°; O4-C5-C6-C7 9°; C6-C7-C8-C9 -145° | 1.28
5: C1-C2-C3-O4 -4°; C2-C3-O4-C5 -92°; C3-O4-C5-C6 -72°; O4-C5-C6-C7 119°; C6-C7-C8-C9 88° | 1.61

N#CN(O)C(F)(F)c1nc([N+](=O)[O-])ncc1N

1: C2-N3-O4-H18 134°; C2-N3-C5-F6 67°; N3-C5-C8-N9 4°; N9-C10-N11-O12 160°; C15-C16-N17-H20 -162°; hydrogen bond O4-H···N9 2.21 Å | 0.00
2: C2-N3-O4-H18 -135°; C2-N3-C5-F6 49°; N3-C5-C8-N9 -1°; N9-C10-N11-O12 17°; C15-C16-N17-H20 -170°; hydrogen bond O4-H···N9 2.20 Å | 0.20
3: C2-N3-O4-H18 -125°; C2-N3-C5-F6 176°; N3-C5-C8-N9 80°; N9-C10-N11-O12 160°; C15-C16-N17-H20 -167° | 2.28
4: C2-N3-O4-H18 66°; C2-N3-C5-F6 -63°; N3-C5-C8-N9 122°; N9-C10-N11-O12 149°; C15-C16-N17-H20 -158° | 3.78

COC(CO)(CC(=O)O)OC

1: C1-O2-C3-C4 -177°; O2-C3-C4-O5 173°; C3-C4-O5-H17 -45°; O2-C3-C6-C7 48°; C3-C6-C7-O8 65°; hydrogen bond O5-H···O10 2.29 Å | 0.00
2: C1-O2-C3-C4 -177°; O2-C3-C4-O5 -168°; C3-C4-O5-H17 -87°; O2-C3-C6-C7 -174°; C3-C6-C7-O8 117°; hydrogen bond O9-H···O10 1.89 Å | 0.42
3: C1-O2-C3-C4 -56°; O2-C3-C4-O5 180°; C3-C4-O5-H17 -56°; O2-C3-C6-C7 49°; C3-C6-C7-O8 60° | 0.50
4: C1-O2-C3-C4 -177°; O2-C3-C4-O5 -45°; C3-C4-O5-H17 50°; O2-C3-C6-C7 -171°; C3-C6-C7-O8 133°; hydrogen bond O9-H···O10 1.83 Å | 0.63
5: C1-O2-C3-C4 -53°; O2-C3-C4-O5 78°; C3-C4-O5-H17 47°; O2-C3-C6-C7 59°; C3-C6-C7-O8 61°; hydrogen bond O5-H···O10 2.11 Å | 0.91